Calculated forces (±9 kJ/mol/nm), one bond to hydrogen stretched or pressed. Atoms in the order of the SMILES, hydrogens last

| molecule | bond | relaxed length (nm) | length (nm) | force on H, away from its neighbour (kJ/mol/nm) | energy above the relaxed shape (kJ/mol) |
| --- | --- | --- | --- | --- | --- |
| CC(=O)N/C=N/CN(C)C | C7–H17 | 0.1091 | 0.1418 | -4198 | 93.8 |
| C=C(C)c1ccc(P(C)C)[nH]1 | C3–H16 | 0.1090 | 0.1004 | 3525 | 14.0 |
| NC[C@H]1N[C@@H]1C=O | C2–H10 | 0.1091 | 0.1309 | -3719 | 49.9 |